Conformers of O=C[C@@H](COC(F)(F)F)c1ccco1, calculated (gas phase, atoms numbered as in the SMILES, hydrogens last, from a machine-learned potential, ±0.004 eV)

conformer: shape | energy above the lowest (eV)
- 1: O1-C2-C3-C4 4°; C2-C3-C4-O5 -173°; C3-C4-O5-C6 -173°; C4-O5-C6-F7 -59°; C2-C3-C10-C11 117° | 0.000
- 2: O1-C2-C3-C4 -20°; C2-C3-C4-O5 -72°; C3-C4-O5-C6 170°; C4-O5-C6-F7 177°; C2-C3-C10-C11 -37° | 0.016
- 3: O1-C2-C3-C4 5°; C2-C3-C4-O5 -178°; C3-C4-O5-C6 99°; C4-O5-C6-F7 -176°; C2-C3-C10-C11 115° | 0.022
- 4: O1-C2-C3-C4 -12°; C2-C3-C4-O5 -72°; C3-C4-O5-C6 172°; C4-O5-C6-F7 58°; C2-C3-C10-C11 114° | 0.027
- 5: O1-C2-C3-C4 1°; C2-C3-C4-O5 -177°; C3-C4-O5-C6 101°; C4-O5-C6-F7 -57°; C2-C3-C10-C11 -79° | 0.064